Reaction enthalpies from bond strengths, computed (gas phase, 298.15 K, bond dissociation enthalpies in kcal/mol, ±0.5 kcal/mol)

OCC=CCCO + OO -> OCCC=C(O)CO + O: ΔH -72.1 kcal/mol
  broken: C-H in OCC=CCCO 108.3, O-O in OO 50.1
  formed: C-O in OCCC=C(O)CO 111.9, H-O in O 118.6

COc1scnc1Cl + C -> CC + Oc1scnc1Cl: ΔH -9.6 kcal/mol
  broken: C-O in COc1scnc1Cl 49.2, C-H in C 104.7
  formed: C-C in CC 90.0, O-H in Oc1scnc1Cl 73.5